## Electron affinities of radicals (computed, isolated molecules, 298.15 K, ±2 kJ/mol)

radical: anion, electron affinity (kJ/mol)
- [O]OCC1CO1: [O-]OCC1CO1, 146.4
- COC(=O)[CH]Oc1cccc(OC)c1: COC(=O)[CH-]Oc1cccc(OC)c1, 168.6
- CC(=O)COC(=O)[C](N)S(C)(=O)=O: CC(=O)COC(=O)[C-](N)S(C)(=O)=O, 228.3
- [CH2]S(=O)(=O)c1coc(Cc2ccccc2)n1: [CH2-]S(=O)(=O)c1coc(Cc2ccccc2)n1, 237.8
- CC(=O)[CH]OC(=O)C(N)S(C)(=O)=O: CC(=O)[CH-]OC(=O)C(N)S(C)(=O)=O, 237.9
- [CH2]C(=O)COC(=O)C(N)S(C)(=O)=O: [CH2-]C(=O)COC(=O)C(N)S(C)(=O)=O, 245.8
- [CH2]S(=O)(=O)C(N)C(=O)OCC(C)=O: [CH2-]S(=O)(=O)C(N)C(=O)OCC(C)=O, 278.9
- [NH]C(=O)c1cncnc1: [NH-]C(=O)c1cncnc1, 337.3
- Cc1cccc(S(=O)(=O)c2ccc([O])nc2)c1: Cc1cccc(S(=O)(=O)c2ccc([O-])nc2)c1, 345.0
- [O]C(=O)c1cccnc1C(=O)O: O=C([O-])c1cccnc1C(=O)O, 443.8